**Computed conformers (isolated molecules, atoms numbered as in the SMILES, hydrogens last, ±0.004 eV)**

C[C@@H]1CS[C@@H](C(=O)O[C@@H]2OCOCC[C@@H]2C(N)=O)O[C@H]2C[C@@H]2C1:

conformer	shape	relative energy (eV)
1	S4-C5-C6-O7 97°; C5-C6-O8-C9 170°; C6-O8-C9-O10 -78°; C14-C15-C16-N17 173°; C15-C16-N17-H39 -7°	0.000
2	S4-C5-C6-O7 -93°; C5-C6-O8-C9 179°; C6-O8-C9-O10 -75°; C14-C15-C16-N17 -154°; C15-C16-N17-H39 15°	0.036
3	S4-C5-C6-O7 98°; C5-C6-O8-C9 170°; C6-O8-C9-O10 -74°; C14-C15-C16-N17 -74°; C15-C16-N17-H39 -173°; hydrogen bond N17-H···O10 2.16 Å	0.040
4	S4-C5-C6-O7 119°; C5-C6-O8-C9 174°; C6-O8-C9-O10 -71°; C14-C15-C16-N17 -150°; C15-C16-N17-H39 174°	0.098

C[C@@H]1CS[C@@H](C(=O)O[C@H]2OCOCC[C@H]2C(N)=O)O[C@@H]2C[C@@H]2C1:

conformer	shape	relative energy (eV)
1	S4-C5-C6-O7 108°; C5-C6-O8-C9 -178°; C6-O8-C9-O10 83°; C14-C15-C16-N17 56°; C15-C16-N17-H39 175°	0.000
2	S4-C5-C6-O7 -56°; C5-C6-O8-C9 175°; C6-O8-C9-O10 135°; C14-C15-C16-N17 -150°; C15-C16-N17-H39 -166°	0.077
3	S4-C5-C6-O7 110°; C5-C6-O8-C9 -178°; C6-O8-C9-O10 131°; C14-C15-C16-N17 48°; C15-C16-N17-H39 167°; hydrogen bond N17-H···O12 1.96 Å	0.168
4	S4-C5-C6-O7 25°; C5-C6-O8-C9 -168°; C6-O8-C9-O10 78°; C14-C15-C16-N17 54°; C15-C16-N17-H39 172°; hydrogen bond N17-H···O12 1.96 Å	0.175